**Geometry, computed (gas phase, Å, at the energy minimum)**

45
C14H23F3N2O2S
H 2.133 -1.674 3.080
F -1.712 1.963 4.281
H -0.702 -1.695 -5.844
C -0.682 1.275 1.672
H 1.683 -1.921 -3.007
H -1.830 1.492 -0.764
F 0.035 1.205 5.296
H -1.928 -0.677 2.759
C -0.066 -1.780 3.149
H 1.554 -1.392 -5.228
C -0.409 1.680 4.125
C -1.026 -0.613 3.362
O 3.402 0.288 2.599
H 2.947 2.300 1.730
S -1.366 1.122 -3.483
H 1.414 -1.163 4.613
H -2.082 -1.064 -4.029
C 2.295 0.778 2.543
H -0.039 -2.161 -3.190
C 0.749 -1.405 -3.233
H -0.139 1.900 -0.982
F 0.220 2.833 3.907
C -0.478 0.355 0.477
H -0.047 -2.076 2.101
H -1.329 -0.573 4.407
N 1.170 0.179 3.006
H -0.327 -2.647 3.751
H -1.743 1.508 1.784
H -1.505 -0.662 -1.922
H 1.282 0.196 -4.548
C -0.216 0.661 2.997
O 2.072 1.990 1.985
C 1.276 -1.183 3.530
H -1.100 -0.540 0.573
N 0.526 -0.463 -2.141
H 0.554 0.011 0.435
C -0.771 0.141 -2.036
H -0.162 2.214 1.502
C -0.461 -0.713 -5.427
H 1.236 0.259 -2.167
H -0.311 -0.045 -6.277
C 0.848 -0.801 -4.641
C -1.671 -0.246 -4.625
C -0.828 1.064 -0.825
H -2.465 0.082 -5.295
SMILES: O=C(O)N1CCC[C@@]1(CCC[C@@H]1NCCCCS1)C(F)(F)F

32
C10H14F3NO4
C -0.744 1.826 1.236
H -1.417 -0.276 -2.176
O -2.685 -1.155 -0.042
H -0.336 2.679 0.694
F 2.200 0.108 -2.097
H -0.077 0.470 2.787
O 0.447 1.255 -1.313
O 2.600 -1.705 0.980
H -1.889 1.300 -0.505
H -0.059 -1.409 -2.113
C 1.558 -1.556 0.125
H -2.935 0.197 1.431
C -1.673 -1.843 -0.756
H 2.168 0.127 1.896
C -0.131 0.130 -0.570
H -2.181 -2.501 -1.455
H 0.779 2.003 2.756
F 1.917 2.189 -2.579
C 1.282 1.049 -2.338
N 0.881 -0.386 0.343
C 0.337 1.232 2.124
C -2.111 -0.277 0.899
H -1.079 -2.456 -0.072
F 0.653 0.695 -3.462
C -1.258 0.800 0.232
C -0.784 -0.871 -1.517
H 1.936 1.393 0.696
C 1.432 0.617 1.275
H -1.514 -0.847 1.621
H 2.968 -2.565 0.751
O 1.295 -2.418 -0.682
H -1.581 2.193 1.832
SMILES: O=C(O)N1CCC[C@@H]2COCC[C@@]21OC(F)(F)F

41
C15H20N2O4
H -2.303 -2.518 4.438
C 2.060 1.107 -2.573
H 0.832 -0.591 -3.400
C -3.086 -1.459 1.330
C 1.710 -0.386 -2.795
O -0.571 0.567 -1.405
C 0.900 2.684 -0.136
C -3.211 -1.631 2.702
H -2.067 0.875 0.004
N -1.190 -2.925 2.758
O 2.247 2.266 2.159
H 1.229 3.567 0.405
C -2.006 -2.033 0.671
H 3.365 0.514 -0.971
H -2.151 -2.823 -1.315
H -0.232 -3.207 0.959
H -2.444 -1.088 -1.204
H 2.904 1.522 -3.119
H 0.781 2.951 -1.183
H 2.003 -1.437 -0.821
C -1.091 -2.755 1.439
O 3.446 0.584 1.267
H 1.183 1.725 -2.724
N 1.977 1.703 -0.036
H -1.785 2.130 -1.206
C 0.095 -0.520 -0.808
H 0.037 -0.423 0.284
H 3.759 0.613 2.178
H -0.198 1.594 1.341
O -0.479 -1.737 -1.211
H -1.002 3.046 0.811
C 1.532 -0.563 -1.268
C 2.527 1.581 1.197
H 2.552 -0.962 -3.171
C -1.292 1.430 -0.533
C 2.315 0.764 -1.093
C -1.829 -1.907 -0.821
H -4.037 -1.199 3.248
H -3.818 -0.883 0.777
C -2.241 -2.368 3.368
C -0.420 2.191 0.457
SMILES: O=C(O)N1CCCO[C@@H](OCc2cccnc2)[C@H]2CC[C@H]21